## Computed conformers (gas phase, atoms numbered as in the SMILES, hydrogens last, ±0.1 kcal/mol)

### C=C[C@H](Br)C[C@H](C)C=C

{"conformer": "1", "shape": "C1-C2-C3-Br4 -115°; C2-C3-C5-C6 -175°; C3-C5-C6-C7 -177°; C5-C6-C8-C9 -114°", "relative_energy_kcal_per_mol": 0.00}
{"conformer": "2", "shape": "C1-C2-C3-Br4 121°; C2-C3-C5-C6 -175°; C3-C5-C6-C7 -177°; C5-C6-C8-C9 -115°", "relative_energy_kcal_per_mol": 0.61}
{"conformer": "3", "shape": "C1-C2-C3-Br4 -114°; C2-C3-C5-C6 -62°; C3-C5-C6-C7 -61°; C5-C6-C8-C9 -117°", "relative_energy_kcal_per_mol": 1.18}
{"conformer": "4", "shape": "C1-C2-C3-Br4 -114°; C2-C3-C5-C6 -61°; C3-C5-C6-C7 -60°; C5-C6-C8-C9 4°", "relative_energy_kcal_per_mol": 1.52}
{"conformer": "5", "shape": "C1-C2-C3-Br4 120°; C2-C3-C5-C6 -173°; C3-C5-C6-C7 -170°; C5-C6-C8-C9 14°", "relative_energy_kcal_per_mol": 2.06}

### C=C[C@H](C)C[C@@H](C#N)C=C

{"conformer": "1", "shape": "C1-C2-C3-C4 -118°; C2-C3-C5-C6 -58°; C3-C5-C6-C7 176°; C5-C6-C9-C10 -113°", "relative_energy_kcal_per_mol": 0.00}
{"conformer": "2", "shape": "C1-C2-C3-C4 -121°; C2-C3-C5-C6 -179°; C3-C5-C6-C7 56°; C5-C6-C9-C10 -119°", "relative_energy_kcal_per_mol": 0.27}
{"conformer": "3", "shape": "C1-C2-C3-C4 4°; C2-C3-C5-C6 -173°; C3-C5-C6-C7 57°; C5-C6-C9-C10 -119°", "relative_energy_kcal_per_mol": 0.40}
{"conformer": "4", "shape": "C1-C2-C3-C4 -121°; C2-C3-C5-C6 -179°; C3-C5-C6-C7 54°; C5-C6-C9-C10 115°", "relative_energy_kcal_per_mol": 0.82}
{"conformer": "5", "shape": "C1-C2-C3-C4 -116°; C2-C3-C5-C6 -57°; C3-C5-C6-C7 80°; C5-C6-C9-C10 -119°", "relative_energy_kcal_per_mol": 1.05}